Tautomers, computed (isolated molecules, 298.15 K, ±1.5 kJ/mol):

tautomer A	tautomer B	ΔH (A to B) (kJ/mol)	ΔG (A to B) (kJ/mol)	B at equilibrium (%)
CCC=C(N)CC#N	CCCC(=N)CC#N	-15	-14	>99
CCCC(N)=CC#N	CCCC(=N)CC#N	23	23	<1
CCCC(N)=CCl	CCCC(=N)CCl	2	0	47
CCC=C(N)CCl	CCCC(=N)CCl	-5	-6	90
CN(C)CC(=N)C(=N)O	CN(C)CC(=N)C(N)=O	-43	-46	>99
CN(C)C=C(N)C(N)=O	CN(C)CC(=N)C(N)=O	-7	-8	96
CN(C)C=C(N)C(=N)O	CN(C)CC(=N)C(N)=O	-45	-48	>99